Calculated bonds broken and formed (isolated molecules, 298.15 K, bond dissociation enthalpies in kJ/mol, ±2 kJ/mol)

COC(=O)CC(C)(C)CN + CCl (chloromethane) → CCN (ethylamine) + COC(=O)CC(C)(C)Cl
Broken: C-C in COC(=O)CC(C)(C)CN 338.3, C-Cl in CCl (chloromethane) 349.7
Formed: C-C in CCN (ethylamine) 345.1, C-Cl in COC(=O)CC(C)(C)Cl 351.7
ΔH = 688.0 - 696.8 = -8.8 kJ/mol

COC(=O)CC(C)(C)Cl + O (water) → COC(=O)CC(C)(Cl)CO + [H][H] (hydrogen)
Broken: C-H in COC(=O)CC(C)(C)Cl 427.9, O-H in O (water) 496.4
Formed: C-O in COC(=O)CC(C)(Cl)CO 399.7, H-H in [H][H] (hydrogen) 435.4
ΔH = 924.3 - 835.1 = 89.2 kJ/mol